# Bond strengths of COCNC(=O)CC(C)(C)C, calculated (isolated molecules, 298.15 K, machine-learned potential, ±0.5 kcal/mol)

bond,radicals formed,bond dissociation enthalpy (kcal/mol)
C-O,[CH3] + CC(C)(C)CC(=O)NC[O],84.4
C-O,C[O] + [CH2]NC(=O)CC(C)(C)C,82.3
C-N,[CH2]OC + CC(C)(C)CC([NH])=O,96.0
C-N,COC[NH] + CC(C)(C)C[C]=O,96.3
C-C,COCN[C]=O + [CH2]C(C)(C)C,87.7
C-C,[CH2]C(=O)NCOC + C[C](C)C,83.0
C-C,COCNC(=O)C[C](C)C + [CH3],86.2
C-H,[CH2]OCNC(=O)CC(C)(C)C + [H],96.1
C-H,CO[CH]NC(=O)CC(C)(C)C + [H],94.3
N-H,COC[N]C(=O)CC(C)(C)C + [H],108.7
C-H,COCNC(=O)[CH]C(C)(C)C + [H],94.8
C-H,[CH2]C(C)(C)CC(=O)NCOC + [H],102.7